Tautomers (computed, gas phase, 298.15 K, ±1.5 kJ/mol)

tautomer A: tautomer B, ΔH (A to B) (kJ/mol), ΔG (A to B) (kJ/mol), B at equilibrium (%)
- C=C(O)OBCCO: CC(=O)OBCCO, -94, -92, >99